# Conformers, computed (isolated molecules, atoms numbered as in the SMILES, hydrogens last, from a machine-learned potential, ±0.4 kJ/mol)

## COC(=O)OC(=O)[C@H]1C[C@H](C=O)C[C@H]1C=O

conformer: shape | relative energy (kJ/mol)
1: C1-O2-C3-O4 -4°; O2-C3-O5-C6 -79°; C3-O5-C6-O7 -4°; O5-C6-C8-C9 176°; C9-C10-C11-O12 -108° | 0.0
2: C1-O2-C3-O4 1°; O2-C3-O5-C6 -138°; C3-O5-C6-O7 17°; O5-C6-C8-C9 -165°; C9-C10-C11-O12 -110° | 0.1
3: C1-O2-C3-O4 -4°; O2-C3-O5-C6 -75°; C3-O5-C6-O7 -6°; O5-C6-C8-C9 167°; C9-C10-C11-O12 -10° | 0.9
4: C1-O2-C3-O4 -5°; O2-C3-O5-C6 -79°; C3-O5-C6-O7 -2°; O5-C6-C8-C9 31°; C9-C10-C11-O12 -117° | 3.2
5: C1-O2-C3-O4 1°; O2-C3-O5-C6 -169°; C3-O5-C6-O7 -135°; O5-C6-C8-C9 124°; C9-C10-C11-O12 -2° | 4.0

## COC(=O)OC(=O)[C@H]1C[C@H](C=O)C[C@@H]1C=O

1: C1-O2-C3-O4 -4°; O2-C3-O5-C6 -78°; C3-O5-C6-O7 -5°; O5-C6-C8-C9 171°; C9-C10-C11-O12 -121° | 0.0
2: C1-O2-C3-O4 1°; O2-C3-O5-C6 -139°; C3-O5-C6-O7 23°; O5-C6-C8-C9 69°; C9-C10-C11-O12 0° | 1.1
3: C1-O2-C3-O4 -1°; O2-C3-O5-C6 -101°; C3-O5-C6-O7 8°; O5-C6-C8-C9 67°; C9-C10-C11-O12 -114° | 3.4
4: C1-O2-C3-O4 4°; O2-C3-O5-C6 167°; C3-O5-C6-O7 144°; O5-C6-C8-C9 -167°; C9-C10-C11-O12 -111° | 5.3
5: C1-O2-C3-O4 -3°; O2-C3-O5-C6 -91°; C3-O5-C6-O7 4°; O5-C6-C8-C9 77°; C9-C10-C11-O12 -4° | 7.3

## F[C@H]1C[C@H](Cc2ccccc2)CO1

1: C3-C4-C5-C6 -179°; C4-C5-C6-C7 -73° | 0.0
2: C3-C4-C5-C6 65°; C4-C5-C6-C7 74° | 0.0
3: C3-C4-C5-C6 -179°; C4-C5-C6-C7 -76° | 1.5
4: C3-C4-C5-C6 65°; C4-C5-C6-C7 -107° | 2.4
5: C3-C4-C5-C6 -55°; C4-C5-C6-C7 88° | 2.9

## O=C(Cc1ccc([N+](=O)[O-])cc1)O/N=C/Br

1: O1-C2-C3-C4 102°; C2-C3-C4-C5 -63°; C6-C7-N8-O9 -2°; O1-C2-O13-N14 179°; C2-O13-N14-C15 173° | 0.0
2: O1-C2-C3-C4 -103°; C2-C3-C4-C5 -124°; C6-C7-N8-O9 0°; O1-C2-O13-N14 -179°; C2-O13-N14-C15 -173° | 0.1
3: O1-C2-C3-C4 -91°; C2-C3-C4-C5 66°; C6-C7-N8-O9 -179°; O1-C2-O13-N14 1°; C2-O13-N14-C15 174° | 2.5
4: O1-C2-C3-C4 -74°; C2-C3-C4-C5 -116°; C6-C7-N8-O9 -177°; O1-C2-O13-N14 1°; C2-O13-N14-C15 -179° | 2.7
5: O1-C2-C3-C4 0°; C2-C3-C4-C5 -90°; C6-C7-N8-O9 180°; O1-C2-O13-N14 180°; C2-O13-N14-C15 -180° | 3.2

## O=C(Cc1ccc([N+](=O)[O-])cc1)O/N=C\Br

1: O1-C2-C3-C4 -101°; C2-C3-C4-C5 -87°; C6-C7-N8-O9 180°; O1-C2-O13-N14 2°; C2-O13-N14-C15 175° | 0.0
2: O1-C2-C3-C4 105°; C2-C3-C4-C5 -96°; C6-C7-N8-O9 180°; O1-C2-O13-N14 -1°; C2-O13-N14-C15 -174° | 0.1
3: O1-C2-C3-C4 96°; C2-C3-C4-C5 108°; C6-C7-N8-O9 1°; O1-C2-O13-N14 -2°; C2-O13-N14-C15 -178° | 0.6
4: O1-C2-C3-C4 -91°; C2-C3-C4-C5 -109°; C6-C7-N8-O9 180°; O1-C2-O13-N14 1°; C2-O13-N14-C15 178° | 0.6
5: O1-C2-C3-C4 10°; C2-C3-C4-C5 111°; C6-C7-N8-O9 -2°; O1-C2-O13-N14 0°; C2-O13-N14-C15 178° | 2.4

## CN(C)C1=CCC[C@H]1c1ccccc1

1: C1-N2-C4-C5 -145°; C7-C8-C9-C10 77° | 0.0
2: C1-N2-C4-C5 11°; C7-C8-C9-C10 -95° | 0.1